Calculated positions (Å), relaxed molecules. Atoms in the order of the SMILES, hydrogens last

25
C9H14OS
C -2.724 -0.892 -3.462
C -1.757 -1.347 -2.666
C -0.459 -0.634 -2.421
C -0.308 -0.241 -0.980
C 0.670 -0.686 -0.193
C 0.861 -0.315 1.241
O -0.219 0.486 1.659
C -0.468 0.571 2.994
C 0.222 0.036 4.001
S 2.480 0.485 1.493
C 2.263 1.920 0.426
H -3.644 -1.440 -3.598
H -2.614 0.041 -3.999
H -1.897 -2.282 -2.136
H -0.420 0.255 -3.055
H 0.378 -1.277 -2.705
H -1.057 0.425 -0.569
H 1.429 -1.354 -0.584
H 0.916 -1.220 1.854
H -1.356 1.161 3.160
H 1.134 -0.523 3.876
H -0.144 0.195 5.002
H 1.440 2.534 0.783
H 3.188 2.486 0.485
H 2.086 1.618 -0.603

Bonds of each atom but hydrogen, with their lengths:
C1: C2 1.333, H12 1.079, H13 1.082
C2: C1 1.333, C3 1.501, H14 1.084
C3: C2 1.501, C4 1.501, H15 1.093, H16 1.093
C4: C3 1.501, C5 1.332, H17 1.083
C5: C4 1.332, C6 1.493, H18 1.084
C6: C5 1.493, O7 1.408, S10 1.823, H19 1.094
O7: C6 1.408, C8 1.361
C8: O7 1.361, C9 1.333, H20 1.079
C9: C8 1.333, H21 1.077, H22 1.078
S10: C6 1.823, C11 1.801
C11: S10 1.801, H23 1.087, H24 1.086, H25 1.087

Double bonds: C1=C2, C4=C5, C8=C9

C6 [C@H]: H19, O7, S10 anticlockwise seen from C5
C4=C5 E: C3 and C6 on opposite sides

SMILES: C=CC/C=C/[C@H](OC=C)SC

---

21
C6H10O4S
C 0.134 -4.055 -0.368
C -0.093 -2.968 -0.840
C -0.366 -1.639 -1.389
O -1.532 -1.045 -0.816
C -1.436 -0.822 0.551
O -0.473 0.162 0.882
C -0.764 1.430 0.363
S 0.729 2.148 -0.313
C 1.841 2.112 1.054
O 1.237 1.266 -1.323
O 0.413 3.509 -0.631
H 0.334 -5.017 0.032
H 0.495 -0.986 -1.253
H -0.575 -1.711 -2.453
H -1.116 -1.714 1.088
H -2.429 -0.504 0.867
H -1.450 1.395 -0.485
H -1.138 2.108 1.131
H 1.459 2.755 1.840
H 2.788 2.490 0.676
H 1.943 1.084 1.389

Bonds of each atom but hydrogen, with their lengths:
C1: C2 1.207, H12 1.061
C2: C1 1.207, C3 1.464
C3: C2 1.464, O4 1.429, H13 1.089, H14 1.087
O4: C3 1.429, C5 1.388
C5: O4 1.388, O6 1.416, H15 1.089, H16 1.090
O6: C5 1.416, C7 1.401
C7: O6 1.401, S8 1.789, H17 1.091, H18 1.091
S8: C7 1.789, C9 1.763, O10 1.434, O11 1.433
C9: S8 1.763, H19 1.085, H20 1.087, H21 1.086
O10: S8 1.434
O11: S8 1.433

Double bonds: S8=O10, S8=O11
Triple bond: C1#C2

SMILES: C#CCOCOCS(C)(=O)=O

---

27
C11H14O2
C -3.911 0.779 -0.817
C -2.763 0.678 -0.144
C -2.672 0.920 1.332
C -1.473 0.311 -0.856
C -0.920 -0.982 -0.327
C 0.270 -1.109 0.257
C 1.220 0.042 0.444
C 2.600 -0.312 -0.084
O 3.190 0.273 -0.953
O 3.098 -1.380 0.562
C 4.391 -1.795 0.108
C 0.726 1.310 -0.183
C -0.470 1.424 -0.757
H -3.956 0.601 -1.883
H -4.833 1.042 -0.316
H -1.982 1.737 1.546
H -2.287 0.037 1.845
H -3.646 1.168 1.748
H -1.728 0.169 -1.912
H -1.559 -1.852 -0.421
H 0.597 -2.072 0.627
H 1.361 0.194 1.521
H 5.114 -0.994 0.241
H 4.350 -2.066 -0.944
H 4.652 -2.653 0.716
H 1.400 2.155 -0.166
H -0.766 2.375 -1.183

Bonds of each atom but hydrogen, with their lengths:
C1: C2 1.335, H14 1.082, H15 1.082
C2: C1 1.335, C3 1.498, C4 1.518
C3: C2 1.498, H16 1.091, H17 1.091, H18 1.088
C4: C2 1.518, C5 1.502, C13 1.502, H19 1.096
C5: C4 1.502, C6 1.332, H20 1.084
C6: C5 1.332, C7 1.504, H21 1.082
C7: C6 1.504, C8 1.519, C12 1.498, H22 1.097
C8: C7 1.519, O9 1.202, O10 1.344
O9: C8 1.202
O10: C8 1.344, C11 1.432
C11: O10 1.432, H23 1.087, H24 1.087, H25 1.083
C12: C7 1.498, C13 1.331, H26 1.081
C13: C4 1.502, C12 1.331, H27 1.083

Double bonds: C1=C2, C5=C6, C8=O9, C12=C13

C7 [C@@H]: H22, C8, C12 clockwise seen from C6

SMILES: C=C(C)[C@@H]1C=C[C@@H](C(=O)OC)C=C1

---

22
C5H12O4S
C -2.892 0.162 0.810
C -1.947 0.686 -0.238
O -1.501 -0.426 -1.023
C -0.491 -0.103 -1.903
O 0.760 0.112 -1.263
C 1.234 -1.015 -0.582
S 1.627 -0.596 1.115
C 2.791 0.716 0.936
O 0.454 -0.063 1.745
O 2.289 -1.741 1.666
H -2.365 -0.510 1.482
H -3.722 -0.371 0.348
H -3.293 0.990 1.393
H -2.442 1.400 -0.904
H -1.089 1.167 0.229
H -0.408 -0.935 -2.602
H -0.684 0.833 -2.433
H 0.490 -1.808 -0.495
H 2.151 -1.397 -1.034
H 3.682 0.337 0.442
H 2.327 1.516 0.366
H 3.026 1.046 1.945

Bonds of each atom but hydrogen, with their lengths:
C1: C2 1.505, H11 1.087, H12 1.089, H13 1.089
C2: C1 1.505, O3 1.432, H14 1.095, H15 1.089
O3: C2 1.432, C4 1.378
C4: O3 1.378, O5 1.422, H16 1.090, H17 1.093
O5: C4 1.422, C6 1.399
C6: O5 1.399, S7 1.792, H18 1.091, H19 1.091
S7: C6 1.792, C8 1.763, O9 1.434, O10 1.433
C8: S7 1.763, H20 1.087, H21 1.086, H22 1.087
O9: S7 1.434
O10: S7 1.433

Double bonds: S7=O9, S7=O10

SMILES: CCOCOCS(C)(=O)=O

---

17
C6H8O3
C 1.384 2.026 1.436
C 0.411 0.960 1.025
O -0.787 1.131 1.015
C 0.998 -0.379 0.616
C -0.075 -1.229 -0.012
O -0.458 -2.281 0.443
C -0.660 -0.691 -1.324
C -1.982 -1.243 -1.746
O -0.014 0.118 -1.952
H 1.989 2.306 0.573
H 0.849 2.894 1.808
H 2.063 1.644 2.199
H 1.389 -0.891 1.495
H 1.814 -0.217 -0.088
H -2.728 -0.982 -0.995
H -1.935 -2.330 -1.782
H -2.257 -0.833 -2.712

Bonds of each atom but hydrogen, with their lengths:
C1: C2 1.501, H10 1.091, H11 1.085, H12 1.090
C2: C1 1.501, O3 1.210, C4 1.518
O3: C2 1.210
C4: C2 1.518, C5 1.506, H13 1.090, H14 1.090
C5: C4 1.506, O6 1.208, C7 1.534
O6: C5 1.208
C7: C5 1.534, C8 1.493, O9 1.211
C8: C7 1.493, H15 1.090, H16 1.089, H17 1.085
O9: C7 1.211

Double bonds: C2=O3, C5=O6, C7=O9

SMILES: CC(=O)CC(=O)C(C)=O

---

18
C5H8F3NO
C 0.089 -0.228 -2.787
O 0.331 0.243 -1.481
C -0.752 0.996 -0.991
C -0.460 1.343 0.451
N -0.536 0.138 1.258
C 0.550 -0.304 1.717
C 0.572 -1.567 2.539
F 1.038 -1.303 3.768
F -0.614 -2.136 2.664
F 1.407 -2.457 1.987
H -0.088 0.600 -3.480
H -0.778 -0.895 -2.808
H 0.971 -0.777 -3.103
H -0.874 1.915 -1.577
H -1.681 0.418 -1.052
H -1.222 2.034 0.809
H 0.520 1.826 0.513
H 1.528 0.158 1.571

Bonds of each atom but hydrogen, with their lengths:
C1: O2 1.409, H11 1.094, H12 1.094, H13 1.086
O2: C1 1.409, C3 1.407
C3: O2 1.407, C4 1.512, H14 1.097, H15 1.096
C4: C3 1.512, N5 1.452, H16 1.089, H17 1.094
N5: C4 1.452, C6 1.259
C6: N5 1.259, C7 1.507, H18 1.091
C7: C6 1.507, F8 1.341, F9 1.321, F10 1.339
F8: C7 1.341
F9: C7 1.321
F10: C7 1.339

Double bond: N5=C6

N5=C6 E: C4 and C7 on opposite sides

SMILES: COCC/N=C/C(F)(F)F

---

27
C11H14O2
C -2.462 1.838 0.244
O -2.657 0.815 1.205
C -1.760 -0.206 1.202
C -1.980 -1.212 2.145
C -1.122 -2.297 2.192
C -0.044 -2.390 1.315
C 0.193 -1.376 0.388
C 1.354 -1.510 -0.512
C 2.191 -0.557 -0.947
C 2.159 0.908 -0.642
C 1.761 1.726 -1.867
O 0.455 1.411 -2.327
C -0.684 -0.285 0.325
H -1.500 2.334 0.385
H -2.511 1.443 -0.771
H -3.266 2.550 0.401
H -2.823 -1.126 2.813
H -1.294 -3.081 2.917
H 0.620 -3.243 1.357
H 1.580 -2.531 -0.804
H 3.004 -0.879 -1.590
H 3.159 1.230 -0.339
H 1.480 1.123 0.181
H 2.492 1.577 -2.668
H 1.743 2.787 -1.625
H 0.448 0.476 -2.548
H -0.533 0.474 -0.427

Bonds of each atom but hydrogen, with their lengths:
C1: O2 1.417, H14 1.091, H15 1.090, H16 1.085
O2: C1 1.417, C3 1.359
C3: O2 1.359, C4 1.396, C13 1.390
C4: C3 1.396, C5 1.384, H17 1.079
C5: C4 1.384, C6 1.393, H18 1.082
C6: C5 1.393, C7 1.394, H19 1.082
C7: C6 1.394, C8 1.475, C13 1.401
C8: C7 1.475, C9 1.341, H20 1.086
C9: C8 1.341, C10 1.497, H21 1.085
C10: C9 1.497, C11 1.526, H22 1.093, H23 1.088
C11: C10 1.526, O12 1.420, H24 1.095, H25 1.088
O12: C11 1.420, H26 0.961
C13: C3 1.390, C7 1.401, H27 1.079

Double bond: C8=C9
Aromatic bonds: C3:C4, C3:C13, C4:C5, C5:C6, C6:C7, C7:C13

C8=C9 Z: C7 and C10 on the same side

SMILES: COc1cccc(/C=C\CCO)c1

---

20
C5H13NSi
C 1.734 0.294 -1.248
C 0.693 0.647 -0.491
C 0.791 1.701 0.570
C -0.645 -0.028 -0.679
N -1.635 0.984 -1.064
C -1.124 -0.728 0.594
Si 0.082 -1.982 1.291
H 2.703 0.759 -1.126
H 1.642 -0.472 -2.007
H 1.757 2.202 0.530
H -0.001 2.438 0.449
H 0.679 1.263 1.564
H -0.514 -0.794 -1.454
H -1.400 1.371 -1.969
H -2.550 0.559 -1.148
H -2.065 -1.246 0.380
H -1.354 0.022 1.355
H 0.523 -2.911 0.230
H 1.269 -1.322 1.869
H -0.587 -2.761 2.354

Bonds of each atom but hydrogen, with their lengths:
C1: C2 1.335, H8 1.082, H9 1.082
C2: C1 1.335, C3 1.499, C4 1.510
C3: C2 1.499, H10 1.089, H11 1.089, H12 1.092
C4: C2 1.510, N5 1.467, C6 1.530, H13 1.098
N5: C4 1.467, H14 1.012, H15 1.012
C6: C4 1.530, Si7 1.874, H16 1.095, H17 1.093
Si7: C6 1.874, H18 1.478, H19 1.476, H20 1.478

Double bond: C1=C2

C4 [C@H]: H13, N5, C6 anticlockwise seen from C2

SMILES: C=C(C)[C@H](N)C[SiH3]